## Reaction enthalpies from bond strengths, calculated (isolated molecules, 298.15 K, bond dissociation enthalpies in kJ/mol, from a machine-learned potential, ±2 kJ/mol)

CS(=O)(=O)C(F)CCF + ClCl (chlorine) → Cl (hydrogen chloride) + O=S(=O)(CCl)C(F)CCF; broken H-C in CS(=O)(=O)C(F)CCF 440.7, Cl-Cl in ClCl (chlorine) 242.0; formed H-Cl in Cl (hydrogen chloride) 431.1, C-Cl in O=S(=O)(CCl)C(F)CCF 341.3; ΔH 682.7 - 772.4 = -89.7 kJ/mol